A distorted molecule, computed positions (Å) and forces (eV/Å, ±0.009). Atoms in the order of the SMILES, hydrogens last

CC(=O)O[C@H](CCF)C(F)F

Energy above the relaxed shape: 3.35 eV

atom  x (Å)  y (Å)  z (Å)  Fx (eV/Å)  Fy (eV/Å)  Fz (eV/Å)
C1    -0.06  0.62   2.91   -1.06      4.35       0.02
C2    -0.10  -0.22  1.71   2.93       -6.17      3.53
O3    0.15   -1.45  1.94   -1.21      2.28       -1.13
O4    -0.15  0.23   0.54   -1.44      3.15       -1.34
C5    -0.17  -0.62  -0.73  0.44       -1.66      7.91
C6    0.08   0.37   -1.63  3.47       2.40       -8.34
C7    1.46   1.14   -1.62  -1.81      -8.09      4.97
F8    2.50   0.11   -1.54  -1.08      1.33       0.19
C9    -1.56  -1.22  -0.68  3.87       -0.09      -5.41
F10   -2.44  -0.31  -0.94  -1.58      0.66       0.25
F11   -1.45  -2.07  -1.83  -1.00      0.29       1.12
H12   0.79   1.40   2.97   -0.94      -1.28      -0.63
H13   -0.99  1.31   2.88   1.26       -1.06      0.37
H14   -0.01  0.08   3.84   -0.23      -0.49      -0.18
H15   0.68   -1.25  -0.35  -1.01      -0.38      -1.78
H16   -0.60  1.13   -1.89  -1.59      0.69       0.83
H17   0.07   -0.19  -2.61  0.28       0.40       0.50
H18   1.42   1.64   -0.73  0.73       1.55       2.18
H19   1.71   1.65   -2.37  1.19       4.01       -5.97
H20   -1.65  -1.79  0.14   -1.23      -1.89      2.91